Bond dissociation enthalpies (calculated, gas phase, 298.15 K, machine-learned potential, ±2 kJ/mol)

COCC#CC1CO1

bond	radicals formed	bond dissociation enthalpy (kJ/mol)
C-O	C[O] (methoxy radical) + [CH2]C#CC1CO1	299.7
C-H	CO[CH]C#CC1CO1 + [H] (hydrogen atom)	348.0
C-O	[CH3] (methyl radical) + [O]CC#CC1CO1	355.5
C-H	COCC#C[C]1CO1 + [H] (hydrogen atom)	405.8
C-H	[CH2]OCC#CC1CO1 + [H] (hydrogen atom)	405.8
C-H	COCC#CC1[CH]O1 + [H] (hydrogen atom)	433.9
C-C	[CH2]OC + [C]#CC1CO1	501.8
C-C	[C]#CCOC + [CH]1CO1	536.4

COCC#CCC1CCC1

bond	radicals formed	bond dissociation enthalpy (kJ/mol)
C-O	C[O] (methoxy radical) + [CH2]C#CCC1CCC1	303.0
C-C	[CH2]C#CCOC + [CH]1CCC1	335.4
C-O	[CH3] (methyl radical) + [O]CC#CCC1CCC1	354.7
C-H	CO[CH]C#CCC1CCC1 + [H] (hydrogen atom)	359.5
C-H	COCC#C[CH]C1CCC1 + [H] (hydrogen atom)	369.2
C-H	[CH2]OCC#CCC1CCC1 + [H] (hydrogen atom)	404.8
C-H	COCC#CC[C]1CCC1 + [H] (hydrogen atom)	416.8
C-H	COCC#CCC1C[CH]C1 + [H] (hydrogen atom)	417.9
C-H	COCC#CCC1[CH]CC1 + [H] (hydrogen atom)	422.5
C-C	[CH2]OC + [C]#CCC1CCC1	498.7
C-C	[C]#CCOC + [CH2]C1CCC1	520.7